Bonds broken and formed, calculated (gas phase, 298.15 K, bond dissociation enthalpies in kJ/mol, from a machine-learned potential, ±2 kJ/mol)

Cc1cc(C)cc(S(C)(=O)=O)c1 + C → CS(C)(=O)=O + Cc1cccc(C)c1
Broken: S-C in Cc1cc(C)cc(S(C)(=O)=O)c1 349, C-H in C 438
Formed: S-C in CS(C)(=O)=O 302, C-H in Cc1cccc(C)c1 470
ΔH = 787 - 772 = 15 kJ/mol

Cc1cc(CO)cc(C(F)(F)F)c1 + ClCl → Cc1cc(CO)c(Cl)c(C(F)(F)F)c1 + Cl
Broken: C-H in Cc1cc(CO)cc(C(F)(F)F)c1 479, Cl-Cl in ClCl 242
Formed: C-Cl in Cc1cc(CO)c(Cl)c(C(F)(F)F)c1 401, H-Cl in Cl 431
ΔH = 721 - 832 = -111 kJ/mol